Computed bond dissociation enthalpies of CP(C)CC(=O)C(=O)CC1CC1 (gas phase, 298.15 K, ±0.5 kcal/mol)

bond: radicals formed | bond dissociation enthalpy (kcal/mol)
C-P: C[P]C + [CH2]C(=O)C(=O)CC1CC1 | 68.7
C-C: CP(C)C[C]=O + O=[C]CC1CC1 | 74.7
C-P: methyl radical, [CH3] + C[P]CC(=O)C(=O)CC1CC1 | 75.5
C-C: [CH2]P(C)C + O=[C]C(=O)CC1CC1 | 80.9
C-C: CP(C)CC(=O)[C]=O + [CH2]C1CC1 | 81.8
C-H: CP(C)[CH]C(=O)C(=O)CC1CC1 + hydrogen atom, [H] | 87.9
C-H: CP(C)CC(=O)C(=O)[CH]C1CC1 + hydrogen atom, [H] | 88.9
C-C: [CH2]C(=O)C(=O)CP(C)C + [CH]1CC1 | 92.0
C-H: [CH2]P(C)CC(=O)C(=O)CC1CC1 + hydrogen atom, [H] | 100.5
C-H: CP(C)CC(=O)C(=O)C[C]1CC1 + hydrogen atom, [H] | 106.8
C-H: CP(C)CC(=O)C(=O)CC1[CH]C1 + hydrogen atom, [H] | 108.8